**Computed torsional profiles (isolated molecules, the rest relaxed at each angle, atoms numbered as in the SMILES, hydrogens last, machine-learned potential, ±0.4 kJ/mol)**

**CS[C@@H]1C=CCC1**

| C1-S2-C3-C4 angle (degrees) | torsional energy (kJ/mol) |
| --- | --- |
| -120 | 8 |
| -60 | 3 |
| 0 | 15 |
| 60 | 0 |
| 120 | 19 |
| 180 | 2 |

**COC(=O)C1CCCCC1**

| O2-C3-C5-C6 angle (degrees) | torsional energy (kJ/mol) |
| --- | --- |
| -120 | 1 |
| -60 | 1 |
| 0 | 4 |
| 60 | 1 |
| 120 | 1 |
| 180 | 1 |

**CC(C)C1=CCC[C@@H]1C1CC1**

| C7-C8-C9-C10 angle (degrees) | torsional energy (kJ/mol) |
| --- | --- |
| -120 | 15 |
| -60 | 8 |
| 0 | 14 |
| 60 | 8 |
| 120 | 10 |
| 180 | 7 |

**OCBr**

| H4-O1-C2-Br3 angle (degrees) | torsional energy (kJ/mol) |
| --- | --- |
| -120 | 11 |
| -60 | 0 |
| 0 | 11 |
| 60 | 0 |
| 120 | 11 |
| 180 | 19 |

**O=C1NC(=O)[C@@H](c2ccco2)N1**

| C4-C6-C7-C8 angle (degrees) | torsional energy (kJ/mol) |
| --- | --- |
| -120 | 0 |
| -60 | 6 |
| 0 | 1 |
| 60 | 5 |
| 120 | 7 |
| 180 | 13 |